# Geometry, calculated (gas phase, Å, at the energy minimum)

30
C10H18OS
H -0.156 -2.306 -2.912
C -0.465 2.301 1.824
H -0.543 2.046 -0.317
H -0.043 -1.557 0.586
H -2.696 0.092 2.651
H 1.021 0.210 1.508
C -0.577 -0.880 -1.363
C 1.925 0.369 -0.396
H 1.882 -0.963 -2.875
C 0.253 -2.029 -1.936
H -0.618 3.379 1.832
C -1.763 0.335 2.146
S 2.643 -1.270 -0.646
O -1.733 1.751 2.102
C -0.387 -0.619 0.142
H -2.300 0.396 0.104
C 0.161 1.877 0.501
C -1.755 -0.291 0.757
H -0.405 0.037 -1.936
H 2.240 -2.643 -2.499
H 0.137 -2.900 -1.287
H 0.232 2.052 2.636
C 0.683 0.434 0.491
H -0.940 -0.044 2.764
H 2.711 0.979 0.051
C 1.734 -1.750 -2.132
H -2.339 -1.215 0.781
H -1.626 -1.135 -1.526
H 1.003 2.554 0.332
H 1.722 0.790 -1.383
SMILES: C1CSC[C@H]2CCOCC[C@H]2C1

30
C10H18OS
H 1.446 3.759 0.472
H 2.833 -0.540 0.437
H -3.096 -1.365 -0.069
H 1.728 0.087 1.635
O -1.517 -2.575 -0.194
H 1.065 -0.213 -1.323
H 0.758 -2.200 0.964
H -0.926 -0.209 0.958
H -0.027 -3.829 -0.705
H -2.769 -1.943 -1.707
H -0.169 2.139 -0.830
C 0.829 -1.966 -0.102
C 0.102 2.301 1.314
C 1.501 2.844 1.062
H -2.311 0.495 -1.261
C -2.303 -1.563 -0.790
H -0.494 3.125 1.712
H -1.642 2.004 0.108
H 1.799 -2.339 -0.443
H 0.137 1.551 2.106
H -1.015 -0.364 -2.046
C -1.552 -0.274 -1.099
H 1.986 3.087 2.007
S 2.573 1.743 0.102
C -0.255 -2.768 -0.803
H -0.298 -2.539 -1.873
C 1.966 0.108 0.570
C -0.570 0.176 -0.006
C -0.591 1.709 0.084
C 0.815 -0.442 -0.280
SMILES: C1CSC[C@H]2CCOCC[C@@H]2C1

24
C8H14S2
H -2.090 1.128 0.623
H 1.018 -1.784 0.355
C -1.065 0.966 0.287
H -1.421 -2.359 1.186
H 1.017 0.509 -1.620
C 1.443 2.266 0.221
H -2.617 -0.941 -1.235
C 1.496 -0.058 -0.820
C -2.048 -1.745 -0.769
C -1.745 -1.442 0.690
S -0.148 2.312 1.072
C 2.152 0.917 0.164
S -0.419 -1.883 -1.565
H 3.176 1.108 -0.164
C -0.600 -0.430 0.708
H 2.044 2.989 0.772
H 2.265 -0.662 -1.304
H 1.316 2.651 -0.793
H -1.059 1.089 -0.798
H -0.198 -0.351 1.720
H 2.218 0.484 1.164
H -2.590 -2.678 -0.900
H -2.624 -1.065 1.216
C 0.480 -1.021 -0.211
SMILES: C1CSC[C@H]2CCS[C@H]2C1